Bonds broken and formed, calculated (gas phase, 298.15 K, bond dissociation enthalpies in kJ/mol, from a machine-learned potential, ±3 kJ/mol)

CC(=O)OC=CN(C)CCc1ccccc1 + chlorine, ClCl → CC(=O)OC=CN(C)CCc1cccc(Cl)c1 + hydrogen chloride, Cl: ΔH -126.2 kJ/mol
  broken: C-H in CC(=O)OC=CN(C)CCc1ccccc1 470.8, Cl-Cl in chlorine, ClCl 242.0
  formed: C-Cl in CC(=O)OC=CN(C)CCc1cccc(Cl)c1 407.9, H-Cl in hydrogen chloride, Cl 431.1